**Calculated reaction enthalpies from bond strengths (gas phase, 298.15 K, bond dissociation enthalpies in kJ/mol, from a machine-learned potential, ±2 kJ/mol)**

C=Cc1c[nH]cn1 + hydrogen peroxide (OO) → vinyl alcohol (C=CO) + Oc1c[nH]cn1; broken C-C in C=Cc1c[nH]cn1 513, O-O in hydrogen peroxide (OO) 210; formed C-O in vinyl alcohol (C=CO) 459, C-O in Oc1c[nH]cn1 490; ΔH 723 - 949 = -226 kJ/mol

C=Cc1nc(-c2ccccc2)c[nH]1 + bromine (BrBr) → bromobenzene (Brc1ccccc1) + C=Cc1nc(Br)c[nH]1; broken C-C in C=Cc1nc(-c2ccccc2)c[nH]1 522, Br-Br in bromine (BrBr) 192; formed C-Br in bromobenzene (Brc1ccccc1) 343, C-Br in C=Cc1nc(Br)c[nH]1 356; ΔH 714 - 699 = 15 kJ/mol